## Calculated vibrations (gas phase, harmonic)

### COc1ccc(C(=O)O)cc1, C8H8O3

Harmonic vibrations (cm^-1): 63, 79, 132, 170, 244, 272, 307, 340, 425, 470, 509, 527, 595, 599, 641, 713, 730, 786, 831, 833, 863, 980, 993, 1029, 1077, 1114, 1131, 1183, 1185, 1214, 1224, 1299, 1332, 1351, 1393, 1452, 1481, 1508, 1517, 1556, 1628, 1660, 1794, 3028, 3099, 3164, 3205, 3207, 3223, 3227, 3783
Zero-point energy: 93.2 kcal/mol
Entropy at 298.15 K (vibrations below 60 cm^-1 counted as 60): 405.8 J/(mol K)
Rotational constants (GHz): 3.494, 0.575, 0.495

### O=CCCc1ccco1, C7H8O2

Harmonic vibrations (cm^-1): 46, 62, 104, 176, 200, 309, 372, 610, 615, 666, 675, 745, 792, 817, 859, 877, 900, 914, 948, 1024, 1057, 1086, 1112, 1177, 1192, 1244, 1269, 1302, 1323, 1402, 1417, 1424, 1460, 1482, 1554, 1649, 1781, 2928, 3031, 3064, 3069, 3118, 3258, 3268, 3293
Zero-point energy: 85.3 kcal/mol
Entropy at 298.15 K (vibrations below 60 cm^-1 counted as 60): 385.1 J/(mol K)
Rotational constants (GHz): 5.907, 0.762, 0.717

### C#Cc1ccc2nc(OC(C)=O)[nH]c2c1, C11H8N2O2

Harmonic vibrations (cm^-1): 43, 51, 85, 101, 104, 167, 189, 256, 301, 308, 349, 431, 438, 463, 476, 534, 557, 581, 604, 609, 642, 656, 662, 718, 738, 770, 772, 840, 842, 877, 943, 967, 970, 1019, 1068, 1073, 1144, 1145, 1213, 1246, 1266, 1311, 1326, 1350, 1414, 1467, 1478, 1485, 1492, 1528, 1582, 1620, 1680, 1810, 2164, 3070, 3146, 3190, 3201, 3208, 3217, 3463, 3646
Zero-point energy: 105.9 kcal/mol
Entropy at 298.15 K (vibrations below 60 cm^-1 counted as 60): 472.5 J/(mol K)
Rotational constants (GHz): 2.031, 0.285, 0.250

### C#C[C@@H]1C(=O)N[C@H]1CC(=O)O, C7H7NO3

Harmonic vibrations (cm^-1): 44, 62, 89, 103, 121, 198, 281, 337, 372, 422, 465, 515, 530, 582, 643, 651, 662, 678, 697, 735, 872, 890, 917, 997, 1049, 1085, 1103, 1165, 1172, 1182, 1234, 1260, 1313, 1327, 1387, 1404, 1442, 1457, 1810, 1869, 2182, 3054, 3084, 3090, 3108, 3465, 3626, 3767
Zero-point energy: 83.6 kcal/mol
Entropy at 298.15 K (vibrations below 60 cm^-1 counted as 60): 430.7 J/(mol K)
Rotational constants (GHz): 2.090, 0.620, 0.526